Geometry and vibrations (computed, isolated molecules, Å, at the energy minimum)

**C=C[C@H](CO)C[C@@H](C=C)c1ccncc1, C13H17NO**

Harmonic vibrations (cm^-1): 27, 38, 54, 65, 84, 103, 121, 164, 196, 215, 247, 269, 317, 332, 342, 379, 384, 434, 438, 556, 593, 623, 677, 693, 723, 760, 794, 836, 849, 884, 921, 936, 940, 942, 970, 980, 993, 1003, 1009, 1015, 1030, 1062, 1084, 1091, 1103, 1124, 1136, 1158, 1220, 1230, 1239, 1245, 1263, 1280, 1308, 1318, 1323, 1335, 1355, 1377, 1388, 1396, 1418, 1446, 1462, 1467, 1493, 1509, 1530, 1609, 1646, 1689, 1691, 3010, 3013, 3031, 3054, 3068, 3108, 3137, 3137, 3147, 3154, 3169, 3170, 3188, 3191, 3231, 3237, 3855
Zero-point energy: 716.7 kJ/mol
Entropy at 298.15 K (vibrations below 60 cm^-1 counted as 60): 523.4 J/(mol K)
Rotational constants (GHz): 0.742, 0.406, 0.349

32
C13H17NO
C 1.910 -0.763 2.178
C 0.579 -0.833 2.206
C -0.334 0.211 1.639
C -1.251 0.781 2.722
O -2.106 -0.193 3.303
C -1.162 -0.343 0.476
C -0.324 -0.761 -0.741
C -1.209 -1.344 -1.807
C -1.159 -2.613 -2.206
C 0.478 0.396 -1.290
C 1.861 0.321 -1.411
C 2.564 1.408 -1.917
N 1.990 2.548 -2.307
C 0.660 2.613 -2.195
C -0.128 1.582 -1.701
H 2.418 0.078 1.723
H 2.523 -1.541 2.611
H 0.095 -1.686 2.671
H 0.274 1.044 1.272
H -0.651 1.172 3.540
H -1.836 1.606 2.303
H -2.786 -0.418 2.667
H -1.896 0.409 0.167
H -1.722 -1.220 0.808
H 0.379 -1.533 -0.421
H -1.930 -0.669 -2.258
H -1.825 -2.989 -2.969
H -0.447 -3.307 -1.779
H 2.389 -0.574 -1.109
H 3.641 1.362 -2.012
H 0.203 3.540 -2.517
H -1.200 1.714 -1.642

**OC[C@H]1C[N@@]1S, C3H7NOS**

Harmonic vibrations (cm^-1): 125, 166, 206, 284, 337, 420, 462, 554, 589, 787, 872, 948, 968, 1028, 1077, 1087, 1123, 1141, 1168, 1252, 1273, 1354, 1414, 1445, 1504, 1512, 2699, 3014, 3101, 3116, 3159, 3215, 3790
Zero-point energy: 270.3 kJ/mol
Entropy at 298.15 K (vibrations below 60 cm^-1 counted as 60): 339.9 J/(mol K)
Rotational constants (GHz): 3.960, 2.584, 1.771

13
C3H7NOS
O 1.385 -1.083 1.325
C 0.169 -1.171 0.610
C 0.215 -0.395 -0.673
C -1.013 0.271 -1.173
N 0.097 1.073 -0.651
S -0.162 1.822 0.887
H 1.477 -0.167 1.603
H 0.016 -2.226 0.391
H -0.674 -0.833 1.221
H 0.958 -0.733 -1.385
H -1.192 0.380 -2.233
H -1.899 0.188 -0.555
H 0.622 2.874 0.631